# Enthalpies of homolysis, calculated (gas phase, 298.15 K, ±2 kJ/mol)

## NC(=O)c1ccc2nc[nH]c2c1

| bond | radicals formed | enthalpy of homolysis (kJ/mol) |
| --- | --- | --- |
| C-H | NC(=O)c1ccc2n[c][nH]c2c1 + [H] (hydrogen atom) | 485 |
| C-H | NC(=O)c1c[c]c2nc[nH]c2c1 + [H] (hydrogen atom) | 480 |
| C-H | NC(=O)c1[c]c2[nH]cnc2cc1 + [H] (hydrogen atom) | 471 |
| C-H | NC(=O)c1[c]cc2nc[nH]c2c1 + [H] (hydrogen atom) | 465 |
| N-H | [NH]C(=O)c1ccc2nc[nH]c2c1 + [H] (hydrogen atom) | 462 |
| C-C | N[C]=O + [c]1ccc2nc[nH]c2c1 | 426 |
| N-H | NC(=O)c1ccc2c(c1)[N]C=N2 + [H] (hydrogen atom) | 424 |
| C-N | [NH2] (amino radical) + O=[C]c1ccc2nc[nH]c2c1 | 409 |

## NC(=O)c1nc2ccc(Br)cc2[nH]1

| bond | radicals formed | enthalpy of homolysis (kJ/mol) |
| --- | --- | --- |
| N-H | [NH]C(=O)c1nc2ccc(Br)cc2[nH]1 + [H] (hydrogen atom) | 488 |
| C-H | NC(=O)c1nc2ccc(Br)[c]c2[nH]1 + [H] (hydrogen atom) | 482 |
| C-H | NC(=O)c1nc2[c]cc(Br)cc2[nH]1 + [H] (hydrogen atom) | 480 |
| C-H | NC(=O)c1nc2c[c]c(Br)cc2[nH]1 + [H] (hydrogen atom) | 479 |
| C-C | N[C]=O + Brc1ccc2n[c][nH]c2c1 | 461 |
| N-H | NC(=O)C1=Nc2ccc(Br)cc2[N]1 + [H] (hydrogen atom) | 451 |
| C-N | [NH2] (amino radical) + O=[C]c1nc2ccc(Br)cc2[nH]1 | 447 |
| C-Br | NC(=O)c1nc2cc[c]cc2[nH]1 + [Br] (bromine atom) | 343 |